## Reaction enthalpies from bond strengths, computed (gas phase, 298.15 K, bond dissociation enthalpies in kcal/mol, from a machine-learned potential, ±0.5 kcal/mol)

COCOC(=O)OCS + methane (C) -> COCOC(=O)OCSC + hydrogen ([H][H]): ΔH 15.6 kcal/mol
  broken: S-H in COCOC(=O)OCS 88.0, C-H in methane (C) 104.7
  formed: S-C in COCOC(=O)OCSC 73.0, H-H in hydrogen ([H][H]) 104.1